# Calculated bond dissociation enthalpy by substituent (isolated molecules, 298.15 K, ±2 kJ/mol)

substituent: molecule; product; bond dissociation enthalpy (kJ/mol)
methoxy: COc1ccc(C(C)(C)C)nc1; COc1c[c]c(C(C)(C)C)nc1 + [H]; 463
isopropyl: CC(C)c1ccc(C(C)(C)C)nc1; CC(C)c1c[c]c(C(C)(C)C)nc1 + [H]; 465
dimethylamino: CN(C)c1ccc(C(C)(C)C)nc1; CN(C)c1c[c]c(C(C)(C)C)nc1 + [H]; 465
acetyl: CC(=O)c1ccc(C(C)(C)C)nc1; CC(=O)c1c[c]c(C(C)(C)C)nc1 + [H]; 465
tert-butyl: CC(C)(C)c1ccc(C(C)(C)C)nc1; CC(C)(C)c1c[c]c(C(C)(C)C)nc1 + [H]; 466
mercapto: CC(C)(C)c1ccc(S)cn1; CC(C)(C)c1[c]cc(S)cn1 + [H]; 466
methylthio: CSc1ccc(C(C)(C)C)nc1; CSc1c[c]c(C(C)(C)C)nc1 + [H]; 466
amino: CC(C)(C)c1ccc(N)cn1; CC(C)(C)c1[c]cc(N)cn1 + [H]; 466
benzyl: CC(C)(C)c1ccc(Cc2ccccc2)cn1; CC(C)(C)c1[c]cc(Cc2ccccc2)cn1 + [H]; 466
aminomethyl: CC(C)(C)c1ccc(CN)cn1; CC(C)(C)c1[c]cc(CN)cn1 + [H]; 466
hydroxy: CC(C)(C)c1ccc(O)cn1; CC(C)(C)c1[c]cc(O)cn1 + [H]; 466
ethyl: CCc1ccc(C(C)(C)C)nc1; CCc1c[c]c(C(C)(C)C)nc1 + [H]; 466
cyclopropyl: CC(C)(C)c1ccc(C2CC2)cn1; CC(C)(C)c1[c]cc(C2CC2)cn1 + [H]; 466
methyl: Cc1ccc(C(C)(C)C)nc1; Cc1c[c]c(C(C)(C)C)nc1 + [H]; 466
hydroxymethyl: CC(C)(C)c1ccc(CO)cn1; CC(C)(C)c1[c]cc(CO)cn1 + [H]; 467
phenyl: CC(C)(C)c1ccc(-c2ccccc2)cn1; CC(C)(C)c1[c]cc(-c2ccccc2)cn1 + [H]; 467
vinyl: C=Cc1ccc(C(C)(C)C)nc1; C=Cc1c[c]c(C(C)(C)C)nc1 + [H]; 467
acetoxy: CC(=O)Oc1ccc(C(C)(C)C)nc1; CC(=O)Oc1c[c]c(C(C)(C)C)nc1 + [H]; 467
acetamido: CC(=O)Nc1ccc(C(C)(C)C)nc1; CC(=O)Nc1c[c]c(C(C)(C)C)nc1 + [H]; 467
bromo: CC(C)(C)c1ccc(Br)cn1; CC(C)(C)c1[c]cc(Br)cn1 + [H]; 467
fluoro: CC(C)(C)c1ccc(F)cn1; CC(C)(C)c1[c]cc(F)cn1 + [H]; 467
H: 2-tert-butylpyridine, CC(C)(C)c1ccccn1; CC(C)(C)c1[c]cccn1 + [H]; 467
chloro: CC(C)(C)c1ccc(Cl)cn1; CC(C)(C)c1[c]cc(Cl)cn1 + [H]; 467
ethynyl: C#Cc1ccc(C(C)(C)C)nc1; C#Cc1c[c]c(C(C)(C)C)nc1 + [H]; 468
carbamoyl: CC(C)(C)c1ccc(C(N)=O)cn1; CC(C)(C)c1[c]cc(C(N)=O)cn1 + [H]; 469
formyl: CC(C)(C)c1ccc(C=O)cn1; CC(C)(C)c1[c]cc(C=O)cn1 + [H]; 469
methoxycarbonyl: COC(=O)c1ccc(C(C)(C)C)nc1; COC(=O)c1c[c]c(C(C)(C)C)nc1 + [H]; 469
carboxy: CC(C)(C)c1ccc(C(=O)O)cn1; CC(C)(C)c1[c]cc(C(=O)O)cn1 + [H]; 469
methylsulfonyl: CC(C)(C)c1ccc(S(C)(=O)=O)cn1; CC(C)(C)c1[c]cc(S(C)(=O)=O)cn1 + [H]; 470
trifluoromethyl: CC(C)(C)c1ccc(C(F)(F)F)cn1; CC(C)(C)c1[c]cc(C(F)(F)F)cn1 + [H]; 470
cyano: CC(C)(C)c1ccc(C#N)cn1; CC(C)(C)c1[c]cc(C#N)cn1 + [H]; 470
nitro: CC(C)(C)c1ccc([N+](=O)[O-])cn1; CC(C)(C)c1[c]cc([N+](=O)[O-])cn1 + [H]; 470

vinyl: C=CCC(=O)CCl; [CH2]C=C + O=[C]CCl; 288
2-thienyl: O=C(CCl)Cc1cccs1; O=[C]CCl + [CH2]c1cccs1; 289
ethynyl: C#CCC(=O)CCl; C#C[CH2] + O=[C]CCl; 299
phenyl: O=C(CCl)Cc1ccccc1; O=[C]CCl + [CH2]c1ccccc1; 302
cyano: N#CCC(=O)CCl; [CH2]C#N + O=[C]CCl; 309
dimethylamino: CN(C)CC(=O)CCl; [CH2]N(C)C + O=[C]CCl; 314
formyl: O=CCC(=O)CCl; [CH2]C=O + O=[C]CCl; 317
amino: NCC(=O)CCl; [CH2]N + O=[C]CCl; 321
methylthio: CSCC(=O)CCl; [CH2]SC + O=[C]CCl; 321
mercapto: O=C(CS)CCl; O=[C]CCl + [CH2]S; 322
acetamido: CC(=O)NCC(=O)CCl; [CH2]NC(C)=O + O=[C]CCl; 327
acetyl: CC(=O)CC(=O)CCl; [CH2]C(C)=O + O=[C]CCl; 327
methoxy: COCC(=O)CCl; [CH2]OC + O=[C]CCl; 329
carboxy: O=C(O)CC(=O)CCl; [CH2]C(=O)O + O=[C]CCl; 330
chloro: O=C(CCl)CCl; O=[C]CCl + [CH2]Cl; 332
nitro: O=C(CCl)C[N+](=O)[O-]; O=[C]CCl + [CH2][N+](=O)[O-]; 332
methoxycarbonyl: COC(=O)CC(=O)CCl; [CH2]C(=O)OC + O=[C]CCl; 332
carbamoyl: NC(=O)CC(=O)CCl; [CH2]C(N)=O + O=[C]CCl; 335
cyclopropyl: O=C(CCl)CC1CC1; O=[C]CCl + [CH2]C1CC1; 339
bromo: O=C(CCl)CBr; O=[C]CCl + [CH2]Br; 339
fluoro: O=C(CF)CCl; O=[C]CCl + [CH2]F; 343
hydroxy: O=C(CO)CCl; O=[C]CCl + [CH2]O; 343
acetoxy: CC(=O)OCC(=O)CCl; [CH2]OC(C)=O + O=[C]CCl; 343
trifluoromethyl: O=C(CCl)CC(F)(F)F; O=[C]CCl + [CH2]C(F)(F)F; 346
tert-butyl: CC(C)(C)CC(=O)CCl; [CH2]C(C)(C)C + O=[C]CCl; 350
methyl: CCC(=O)CCl; [CH2]C + O=[C]CCl; 352
dihydroxyboryl: O=C(CCl)CB(O)O; O=[C]CCl + [CH2]B(O)O; 352
ethyl: CCCC(=O)CCl; [CH2]CC + O=[C]CCl; 352
isopropyl: CC(C)CC(=O)CCl; [CH2]C(C)C + O=[C]CCl; 354
H: CC(=O)CCl; [CH3] + O=[C]CCl; 355
benzyl: O=C(CCl)CCc1ccccc1; O=[C]CCl + [CH2]Cc1ccccc1; 355
methylsulfonyl: CS(=O)(=O)CC(=O)CCl; [CH2]S(C)(=O)=O + O=[C]CCl; 358
aminomethyl: NCCC(=O)CCl; [CH2]CN + O=[C]CCl; 359
hydroxymethyl: O=C(CCl)CCO; O=[C]CCl + [CH2]CO; 361

bromo: BrCCCCCC1CC1; [CH2]CBr + [CH2]CCC1CC1; 364
methylthio: CSCCCCCC1CC1; [CH2]CSC + [CH2]CCC1CC1; 366
methylsulfonyl: CS(=O)(=O)CCCCCC1CC1; [CH2]CS(C)(=O)=O + [CH2]CCC1CC1; 368
aminomethyl: NCCCCCCC1CC1; [CH2]CCN + [CH2]CCC1CC1; 368
mercapto: SCCCCCC1CC1; [CH2]CS + [CH2]CCC1CC1; 368
tert-butyl: CC(C)(C)CCCCCC1CC1; [CH2]CC(C)(C)C + [CH2]CCC1CC1; 369
methyl: CCCCCCC1CC1; [CH2]CC + [CH2]CCC1CC1; 369
ethyl: CCCCCCCC1CC1; [CH2]CCC + [CH2]CCC1CC1; 369
H: CCCCCC1CC1; [CH2]C + [CH2]CCC1CC1; 370
cyclopropyl: C(CCC1CC1)CCC1CC1; [CH2]CCC1CC1 + [CH2]CC1CC1; 370
dimethylamino: CN(C)CCCCCC1CC1; [CH2]CN(C)C + [CH2]CCC1CC1; 371
isopropyl: CC(C)CCCCCC1CC1; [CH2]CC(C)C + [CH2]CCC1CC1; 371
hydroxymethyl: OCCCCCCC1CC1; [CH2]CCO + [CH2]CCC1CC1; 372
formyl: O=CCCCCCC1CC1; [CH2]CC=O + [CH2]CCC1CC1; 372
hydroxy: OCCCCCC1CC1; [CH2]CO + [CH2]CCC1CC1; 372
acetyl: CC(=O)CCCCCC1CC1; [CH2]CC(C)=O + [CH2]CCC1CC1; 372
benzyl: c1ccc(CCCCCCC2CC2)cc1; [CH2]CCc1ccccc1 + [CH2]CCC1CC1; 372
amino: NCCCCCC1CC1; [CH2]CN + [CH2]CCC1CC1; 372
chloro: ClCCCCCC1CC1; [CH2]CCl + [CH2]CCC1CC1; 372
carboxy: O=C(O)CCCCCC1CC1; [CH2]CC(=O)O + [CH2]CCC1CC1; 373
vinyl: C=CCCCCCC1CC1; [CH2]CC=C + [CH2]CCC1CC1; 373
carbamoyl: NC(=O)CCCCCC1CC1; [CH2]CC(N)=O + [CH2]CCC1CC1; 373
methoxycarbonyl: COC(=O)CCCCCC1CC1; [CH2]CC(=O)OC + [CH2]CCC1CC1; 374
phenyl: c1ccc(CCCCCC2CC2)cc1; [CH2]Cc1ccccc1 + [CH2]CCC1CC1; 375
methoxy: COCCCCCC1CC1; [CH2]COC + [CH2]CCC1CC1; 376
acetamido: CC(=O)NCCCCCC1CC1; [CH2]CNC(C)=O + [CH2]CCC1CC1; 376
ethynyl: C#CCCCCCC1CC1; C#CC[CH2] + [CH2]CCC1CC1; 377
fluoro: FCCCCCC1CC1; [CH2]CF + [CH2]CCC1CC1; 377
trifluoromethyl: FC(F)(F)CCCCCC1CC1; [CH2]CC(F)(F)F + [CH2]CCC1CC1; 377
acetoxy: CC(=O)OCCCCCC1CC1; [CH2]COC(C)=O + [CH2]CCC1CC1; 377
cyano: N#CCCCCCC1CC1; [CH2]CC#N + [CH2]CCC1CC1; 380
nitro: O=[N+]([O-])CCCCCC1CC1; [CH2]C[N+](=O)[O-] + [CH2]CCC1CC1; 380